Computed positions (Å) and forces (eV/Å, ±0.009), distorted molecules. Atoms in the order of the SMILES, hydrogens last

## O=C(/C=C\C(F)F)OC[N+](=O)[O-]

Energy above the relaxed shape: 2.083 eV

O1: at (-1.098, -0.252, -0.134); force (3.760, -0.640, -0.427)
C2: at (0.159, -0.456, -0.163); force (-6.259, 1.482, 2.907)
C3: at (0.965, -0.321, 1.076); force (5.519, -2.455, -6.619)
C4: at (0.742, 0.219, 2.191); force (-2.788, 0.663, 4.019)
C5: at (-0.614, 0.592, 2.639); force (-1.364, 1.338, 3.563)
F6: at (-0.497, 1.805, 3.372); force (0.182, -1.392, -0.649)
F7: at (-1.188, -0.334, 3.608); force (1.525, 1.361, -2.011)
O8: at (0.780, -0.820, -1.236); force (1.593, -0.195, -1.502)
C9: at (0.026, -0.882, -2.396); force (-3.690, 0.938, 1.606)
N10: at (-0.289, 0.494, -3.028); force (6.309, 2.144, 9.533)
O11: at (0.164, 1.519, -2.483); force (0.257, -1.091, 1.243)
O12: at (-0.798, 0.552, -4.000); force (-5.979, -1.328, -10.186)
H13: at (2.107, -0.578, 0.810); force (-2.562, 0.346, 0.840)
H14: at (1.459, 0.197, 2.965); force (0.794, 0.323, 0.588)
H15: at (-1.382, 0.819, 1.943); force (-0.305, -0.462, -0.864)
H16: at (0.564, -1.352, -3.125); force (1.343, -1.416, -1.687)
H17: at (-1.021, -1.303, -2.198); force (1.665, 0.386, -0.353)

## CC(=O)Cc1cccc(CNC(C)=O)c1

Energy above the relaxed shape: 7.328 eV

C1: at (2.004, 1.571, 0.420); force (8.299, 3.704, -5.496)
C2: at (1.488, 2.859, 0.008); force (-4.756, 7.269, 2.287)
O3: at (1.702, 4.102, 0.563); force (-0.196, -7.011, -3.022)
C4: at (0.073, 2.831, -0.914); force (3.743, -4.040, -1.173)
C5: at (-0.954, 1.771, -0.409); force (2.371, -1.819, -0.492)
C6: at (-1.844, 2.033, 0.608); force (1.620, 4.121, 0.126)
C7: at (-2.610, 1.105, 1.219); force (-1.553, -1.395, -0.105)
C8: at (-2.622, -0.189, 0.791); force (6.867, 0.395, -3.810)
C9: at (-1.494, -0.695, -0.116); force (-1.535, 6.362, 0.138)
C10: at (-1.352, -2.044, -0.616); force (-4.756, -0.908, 3.319)
N11: at (-0.284, -2.703, -0.067); force (-2.809, -2.417, 4.355)
C12: at (0.913, -2.640, -0.563); force (1.070, -3.750, 9.780)
C13: at (1.920, -3.281, 0.454); force (2.500, 9.282, -3.679)
O14: at (1.243, -2.039, -1.452); force (2.688, 4.475, -8.568)
C15: at (-0.725, 0.380, -0.738); force (0.273, -0.260, -0.378)
H16: at (2.279, 1.033, -0.586); force (-0.999, 0.155, 2.251)
H17: at (1.591, 1.128, 1.179); force (-2.601, -2.723, 3.714)
H18: at (3.115, 2.004, 0.755); force (-2.365, -1.667, -0.277)
H19: at (-0.278, 3.799, -0.814); force (-0.659, 1.917, -0.575)
H20: at (0.609, 2.450, -2.021); force (-2.142, 1.452, 2.770)
H21: at (-1.804, 3.117, 0.967); force (-0.527, -1.576, -0.337)
H22: at (-3.359, 1.349, 1.915); force (-0.622, 0.695, 0.880)
H23: at (-3.200, -0.946, 1.009); force (-3.492, -3.277, 1.915)
H24: at (-1.234, -2.053, -1.596); force (0.133, 0.050, -4.599)
H25: at (-2.360, -2.596, -0.321); force (1.929, 0.711, -0.864)
H26: at (-0.498, -2.970, 0.936); force (1.303, 0.148, -1.982)
H27: at (2.879, -2.398, 0.613); force (-3.067, -2.427, -0.248)
H28: at (1.637, -3.624, 1.292); force (-2.294, -2.454, 5.843)
H29: at (2.353, -3.882, -0.147); force (3.409, -4.959, -3.436)
H30: at (0.114, 0.191, -1.537); force (-1.836, -0.053, 1.665)

## C/C(C=O)=C/[N+](=O)[O-]

Energy above the relaxed shape: 1.063 eV

C1: at (0.737, 0.729, -1.467); force (4.052, -1.580, 3.692)
C2: at (0.041, 0.130, -0.204); force (-2.684, 5.197, -3.321)
C3: at (-1.328, 0.873, -0.002); force (0.561, 1.127, -3.263)
O4: at (-1.705, 1.795, -0.767); force (1.424, -2.322, 2.235)
C5: at (0.473, -0.829, 0.529); force (3.724, -1.673, -0.122)
N6: at (-0.106, -1.283, 1.701); force (0.091, -4.596, 1.758)
O7: at (0.201, -2.534, 2.016); force (-0.918, 3.884, -0.767)
O8: at (-0.867, -0.571, 2.309); force (-0.349, 0.058, 0.748)
H9: at (0.241, 0.546, -2.335); force (-1.654, -0.380, -2.282)
H10: at (1.790, 0.232, -1.541); force (-1.778, 0.591, -0.034)
H11: at (0.993, 1.780, -1.346); force (-0.620, 0.025, 0.115)
H12: at (-1.988, 0.401, 0.665); force (-1.046, -0.204, 1.138)
H13: at (1.463, -1.268, 0.332); force (-0.804, -0.128, 0.101)

## CC(=O)C[C@@H]1COO1

Energy above the relaxed shape: 1.370 eV

C1: at (-2.458, -0.213, -0.631); force (0.217, -0.110, 0.763)
C2: at (-1.164, -0.323, 0.127); force (0.215, -1.112, 6.919)
O3: at (-1.123, -0.554, 1.563); force (-0.200, 1.385, -8.551)
C4: at (0.112, -0.174, -0.669); force (-0.237, -0.117, 0.780)
C5: at (1.332, -0.403, 0.190); force (0.122, -0.029, 0.086)
C6: at (1.689, 0.718, 1.134); force (-0.050, 0.011, 0.035)
O7: at (2.695, 1.163, 0.191); force (0.024, 0.008, -0.044)
O8: at (2.551, -0.129, -0.550); force (-0.018, 0.007, -0.021)
H9: at (-2.504, 0.744, -1.150); force (0.064, 0.030, 0.033)
H10: at (-3.296, -0.307, 0.051); force (-0.035, 0.003, -0.029)
H11: at (-2.509, -0.993, -1.391); force (0.057, -0.048, 0.016)
H12: at (0.149, 0.829, -1.102); force (-0.049, 0.031, 0.038)
H13: at (0.101, -0.871, -1.509); force (-0.072, -0.049, 0.010)
H14: at (1.349, -1.407, 0.607); force (-0.026, 0.019, -0.021)
H15: at (2.142, 0.396, 2.070); force (-0.016, -0.006, -0.019)
H16: at (0.937, 1.484, 1.309); force (0.004, -0.024, 0.003)

## C=C[C@@H](C#N)N/C=C/c1ccc(F)cc1

Energy above the relaxed shape: 11.863 eV

C1: at (-0.322, 4.995, 1.508); force (0.620, -5.653, -2.141)
C2: at (-0.980, 3.865, 0.881); force (6.755, 4.971, 3.494)
C3: at (-0.390, 2.536, 0.461); force (-7.886, 5.846, -2.301)
C4: at (0.831, 2.578, 0.654); force (26.635, 3.221, -0.569)
N5: at (2.291, 2.831, 0.551); force (-12.164, -2.269, 1.147)
N6: at (-0.793, 1.584, 1.236); force (-5.618, -11.502, 5.190)
C7: at (-0.820, 0.045, 0.719); force (3.086, 4.113, 0.782)
C8: at (-0.025, -0.288, -0.365); force (-3.091, -3.102, 2.873)
C9: at (0.104, -1.802, -0.800); force (-2.900, 5.696, 10.659)
C10: at (0.248, -1.967, -2.023); force (1.930, -11.305, -0.172)
C11: at (0.761, -3.315, -2.292); force (-3.144, 2.400, -3.595)
C12: at (0.438, -4.321, -1.490); force (2.343, 0.978, 0.877)
F13: at (0.839, -5.507, -1.809); force (0.028, -2.687, -0.588)
C14: at (0.307, -4.011, -0.163); force (-1.973, -4.533, 4.628)
C15: at (-0.029, -2.812, 0.272); force (0.114, 4.376, 1.548)
H16: at (-0.776, 5.903, 1.797); force (-0.636, 0.550, 0.157)
H17: at (0.789, 4.807, 1.699); force (-1.614, 0.712, -0.335)
H18: at (-1.923, 3.808, 0.754); force (-6.722, 0.255, -0.854)
H19: at (-0.683, 2.598, -0.547); force (-0.694, -1.066, -1.826)
H20: at (-0.979, 1.494, 2.313); force (0.722, 1.557, -3.231)
H21: at (-0.963, -0.476, 1.663); force (-0.568, -0.649, -0.839)
H22: at (0.318, 0.505, -0.940); force (0.766, 0.995, -1.403)
H23: at (0.466, -1.295, -2.593); force (1.823, 7.496, -6.619)
H24: at (0.830, -3.538, -3.327); force (0.935, -0.387, -0.880)
H25: at (0.226, -4.841, 0.650); force (0.437, 1.087, -1.824)
H26: at (-0.243, -2.496, 1.506); force (0.817, -1.100, -4.178)

## O=C(O)C/C(=C/CCl)C1CC1

Energy above the relaxed shape: 0.622 eV

O1: at (-1.184, -2.403, -0.924); force (-6.331, 0.321, 1.054)
C2: at (-0.055, -2.322, -1.070); force (4.954, 0.179, -0.831)
O3: at (0.649, -3.393, -1.450); force (0.463, -1.601, -0.432)
C4: at (0.843, -1.128, -0.916); force (-0.377, 0.971, -1.989)
C5: at (0.117, 0.105, -0.403); force (0.385, -1.025, -0.645)
C6: at (0.002, 1.156, -1.205); force (-0.956, 0.920, 0.857)
C7: at (-0.809, 2.383, -0.839); force (1.974, -0.157, -3.086)
Cl8: at (0.339, 3.782, -0.597); force (-0.440, -0.256, 0.013)
C9: at (-0.446, -0.014, 0.951); force (-0.302, 0.051, -0.190)
C10: at (0.522, -0.248, 2.039); force (-1.568, -1.182, 3.257)
C11: at (-0.228, 1.063, 1.976); force (-0.470, -0.341, 0.206)
H12: at (0.000, -4.134, -1.539); force (0.721, 0.878, 0.108)
H13: at (1.632, -1.436, -0.291); force (1.037, -0.226, 0.935)
H14: at (1.319, -0.947, -1.942); force (-0.698, -0.157, 1.356)
H15: at (0.440, 1.127, -2.171); force (0.348, 0.140, -0.685)
H16: at (-1.342, 2.238, 0.026); force (-1.256, -0.060, 1.810)
H17: at (-1.426, 2.637, -1.723); force (0.154, 0.109, 0.800)
H18: at (-1.382, -0.557, 1.023); force (0.153, -0.026, -0.079)
H19: at (0.186, -0.949, 2.909); force (0.805, 1.253, -1.796)
H20: at (1.567, -0.192, 1.904); force (0.868, -0.106, -0.430)
H21: at (-1.040, 1.234, 2.682); force (0.346, -0.014, -0.173)
H22: at (0.326, 1.925, 1.673); force (0.190, 0.331, -0.058)

## C=C[C@@H](C=O)S/C=C/c1ccccc1

Energy above the relaxed shape: 1.602 eV

C1: at (2.882, 3.202, -0.999); force (-3.659, -2.591, -1.200)
C2: at (1.615, 2.686, -0.788); force (2.999, 3.906, 3.561)
C3: at (0.816, 3.192, 0.454); force (0.754, -1.255, -1.665)
C4: at (-0.613, 3.542, 0.069); force (2.607, 0.376, 1.261)
O5: at (-1.049, 3.125, -0.957); force (-1.572, 0.015, -0.636)
S6: at (0.700, 1.920, 1.763); force (-0.274, 0.206, -0.465)
C7: at (-0.055, 0.631, 0.824); force (-0.886, 1.724, 0.316)
C8: at (0.227, -0.595, 1.182); force (-2.119, -3.713, -2.086)
C9: at (-0.518, -1.834, 0.536); force (1.486, 2.271, 0.867)
C10: at (-1.600, -1.697, -0.308); force (-2.135, 0.319, -0.788)
C11: at (-2.203, -2.834, -0.903); force (1.545, 1.632, 1.100)
C12: at (-1.607, -4.034, -0.631); force (-3.995, -2.629, -2.922)
C13: at (-0.561, -4.181, 0.145); force (3.830, -3.133, 2.414)
C14: at (-0.003, -3.105, 0.724); force (3.907, 1.571, 2.897)
H15: at (3.380, 2.823, -1.864); force (0.672, -0.016, -0.186)
H16: at (3.288, 3.958, -0.423); force (0.688, 1.381, 0.975)
H17: at (1.232, 1.872, -1.245); force (-1.071, -2.237, -1.870)
H18: at (1.369, 3.990, 0.917); force (-0.069, 0.586, 0.232)
H19: at (-1.024, 4.194, 0.857); force (-1.159, -0.042, -0.432)
H20: at (-0.916, 0.892, 0.168); force (0.960, -0.211, 0.387)
H21: at (0.988, -0.882, 1.847); force (0.924, -0.002, 0.798)
H22: at (-2.120, -0.731, -0.466); force (0.680, -0.563, 0.131)
H23: at (-3.047, -2.766, -1.536); force (-0.641, 0.165, -0.404)
H24: at (-2.083, -4.957, -1.036); force (0.416, 0.803, 0.150)
H25: at (-0.039, -5.167, 0.402); force (-1.246, 1.266, -0.769)
H26: at (1.002, -3.209, 1.400); force (-2.642, 0.174, -1.666)

## C=C/C=N/CCl

Energy above the relaxed shape: 4.364 eV

C1: at (-1.137, 2.336, 0.150); force (0.918, -7.330, 5.164)
C2: at (-0.371, 1.245, -0.307); force (-0.480, 6.034, -4.148)
C3: at (0.056, 0.010, 0.259); force (0.348, 0.067, -4.224)
N4: at (0.917, -0.586, -0.750); force (-4.361, -1.853, 7.864)
C5: at (1.084, -1.930, 0.050); force (0.673, -0.805, -2.542)
Cl6: at (0.285, -3.398, -0.924); force (1.120, 1.745, 1.016)
H7: at (-1.549, 1.958, 1.321); force (0.770, 2.012, -3.263)
H8: at (-1.227, 3.286, -0.214); force (-0.435, 1.910, -1.061)
H9: at (0.050, 1.571, -1.569); force (-0.866, -1.571, 4.008)
H10: at (-0.557, -0.344, 1.211); force (1.962, 0.122, -1.947)
H11: at (0.823, -2.154, 1.091); force (-0.945, 0.899, -0.426)
H12: at (2.138, -1.970, 0.051); force (1.295, -1.231, -0.441)